Geometry, computed (isolated molecules, Å, at the energy minimum):

25
C10H13NSi
H 1.197 -1.685 -0.333
H -1.052 1.715 0.944
N -0.843 -0.208 -0.946
H 0.072 -1.667 -3.181
H -4.005 -0.099 -1.925
H -0.527 -0.518 -5.171
C -2.108 -0.040 -0.865
C -2.402 -0.348 -3.287
H -2.599 0.182 0.085
C 1.629 0.250 2.438
C -0.257 1.002 1.113
Si -0.575 -0.444 -3.689
H 0.404 1.942 2.918
H 2.043 0.943 4.430
H -3.101 -0.436 -4.112
C 2.542 0.412 3.621
C 0.575 1.134 2.218
C 1.026 -0.902 0.392
C 1.840 -0.769 1.507
H 2.655 -1.464 1.656
H 2.870 -0.555 3.997
C -2.933 -0.164 -2.065
C -0.045 -0.029 0.198
H 0.160 0.768 -3.293
H 3.433 0.980 3.350
SMILES: Cc1ccc(/N=C/C=C\[SiH3])cc1

25
C10H13NSi
H 3.831 2.723 1.842
H -1.010 -3.033 0.128
H -3.743 0.030 -1.057
H -2.333 1.720 0.068
C -2.043 0.679 0.062
Si 4.366 2.213 0.569
C -0.493 -1.041 0.713
H 1.633 2.264 1.625
C -0.855 0.305 0.691
H 4.814 3.349 -0.260
H 3.503 0.762 -1.302
C -1.302 -1.991 0.099
H -4.183 -2.936 -0.511
C -3.369 -2.661 -1.183
C -2.479 -1.628 -0.551
H -3.816 -2.286 -2.103
C -2.830 -0.277 -0.563
C 1.103 1.532 1.022
H -2.814 -3.567 -1.419
H 1.240 0.353 -0.796
H 5.533 1.353 0.847
H 0.412 -1.340 1.225
N -0.104 1.286 1.372
C 3.118 1.218 -0.393
C 1.821 0.974 -0.125
SMILES: Cc1ccc(/N=C\C=C/[SiH3])cc1